Bonds broken and formed (computed, isolated molecules, 298.15 K, bond dissociation enthalpies in kJ/mol, ±2 kJ/mol)

C#CCN(C)C(=O)CC(=O)OC + N -> COC(=O)CC(=O)N(C)CN + C#C; broken C-C in C#CCN(C)C(=O)CC(=O)OC 484.5, N-H in N 448.6; formed C-N in COC(=O)CC(=O)N(C)CN 348.0, C-H in C#C 557.2; ΔH 933.1 - 905.2 = 27.9 kJ/mol